# Bond dissociation enthalpies, calculated (isolated molecules, 298.15 K, ±0.4 kcal/mol)

## Cc1cscc1Br

bond: radicals formed | bond dissociation enthalpy (kcal/mol)
C-Br: Cc1[c]csc1 + [Br] (bromine atom) | 84.4
C-H: [CH2]c1cscc1Br + [H] (hydrogen atom) | 90.7
C-C: [CH3] (methyl radical) + Brc1[c]csc1 | 108.7
C-H: Cc1[c]scc1Br + [H] (hydrogen atom) | 117.7
C-H: Cc1cs[c]c1Br + [H] (hydrogen atom) | 119.2

## C=CCC(C#N)P(C)C

C-C: [CH2]C=C (allyl radical) + CP(C)[CH]C#N | 63.8
C-P: C=CC[CH]C#N + C[P]C | 66.8
C-P: C=CCC(C#N)[P]C + [CH3] (methyl radical) | 76.0
C-H: C=C[CH]C(C#N)P(C)C + [H] (hydrogen atom) | 86.3
C-H: C=CC[C](C#N)P(C)C + [H] (hydrogen atom) | 88.9
C-H: [CH2]P(C)C(C#N)CC=C + [H] (hydrogen atom) | 98.8
C-C: [CH]=C (vinyl radical) + [CH2]C(C#N)P(C)C | 100.2
C-H: C=[C]CC(C#N)P(C)C + [H] (hydrogen atom) | 108.6
C-H: [CH]=CCC(C#N)P(C)C + [H] (hydrogen atom) | 111.3
C-C: C=CC[CH]P(C)C + [C]#N | 117.7

## C=C(NC)c1ccns1

C-N: C=C([NH])c1ccns1 + [CH3] (methyl radical) | 72.3
N-H: C=C([N]C)c1ccns1 + [H] (hydrogen atom) | 88.7
C-N: C=[C]c1ccns1 + C[NH] | 92.3
C-H: [CH2]NC(=C)c1ccns1 + [H] (hydrogen atom) | 92.6
C-H: C=C(NC)c1c[c]ns1 + [H] (hydrogen atom) | 110.7
C-H: [CH]=C(NC)c1ccns1 + [H] (hydrogen atom) | 113.8
C-H: C=C(NC)c1[c]cns1 + [H] (hydrogen atom) | 116.5
C-C: C=[C]NC + [c]1ccns1 | 118.9

## CC(=O)N(C)CC(N)=O

C-C: [CH2]N(C)C(C)=O + N[C]=O | 81.2
C-C: [CH3] (methyl radical) + CN([C]=O)CC(N)=O | 88.4
C-N: C[N]C(C)=O + [CH2]C(N)=O | 88.5
C-H: CC(=O)N(C)[CH]C(N)=O + [H] (hydrogen atom) | 90.1
C-N: C[C]=O (acetyl radical) + C[N]CC(N)=O | 90.2
C-N: CC(=O)[N]CC(N)=O + [CH3] (methyl radical) | 90.5
C-H: [CH2]N(CC(N)=O)C(C)=O + [H] (hydrogen atom) | 93.0
C-H: [CH2]C(=O)N(C)CC(N)=O + [H] (hydrogen atom) | 98.8
C-N: CC(=O)N(C)C[C]=O + [NH2] (amino radical) | 101.2
N-H: CC(=O)N(C)CC([NH])=O + [H] (hydrogen atom) | 115.1

## O=C(S)CF

C-S: O=[C]CF + [SH] (sulfanyl radical) | 75.2
C-C: O=[C]S + [CH2]F | 79.9
S-H: O=C([S])CF + [H] (hydrogen atom) | 89.1
C-H: O=C(S)[CH]F + [H] (hydrogen atom) | 92.7
C-F: [CH2]C(=O)S + [F] (fluorine atom) | 104.5

## O=C(CCO)OCO

C-C: [CH2]C(=O)OCO + [CH2]O | 82.9
C-O: [O]C(=O)CCO + [CH2]O | 92.5
C-O: [CH2]CC(=O)OCO + [OH] (hydroxyl radical) | 94.0
C-H: O=C([CH]CO)OCO + [H] (hydrogen atom) | 94.1
C-H: O=C(C[CH]O)OCO + [H] (hydrogen atom) | 94.5
C-C: O=[C]OCO + [CH2]CO | 94.7
C-H: O=C(CCO)O[CH]O + [H] (hydrogen atom) | 96.3
C-O: O=[C]CCO + [O]CO | 98.0
C-O: [CH2]OC(=O)CCO + [OH] (hydroxyl radical) | 98.5
O-H: [O]COC(=O)CCO + [H] (hydrogen atom) | 105.3
O-H: [O]CCC(=O)OCO + [H] (hydrogen atom) | 105.6

## C#CCC(C)N

C-C: C#C[CH2] + C[CH]N | 73.0
C-C: C#CC[CH]N + [CH3] (methyl radical) | 84.1
C-N: C#CC[CH]C + [NH2] (amino radical) | 87.8
C-H: C#C[CH]C(C)N + [H] (hydrogen atom) | 90.3
C-H: C#CC[C](C)N + [H] (hydrogen atom) | 91.7
N-H: C#CCC(C)[NH] + [H] (hydrogen atom) | 101.1
C-H: C#CCC([CH2])N + [H] (hydrogen atom) | 102.3
C-C: [C]#C + [CH2]C(C)N | 126.8
C-H: [C]#CCC(C)N + [H] (hydrogen atom) | 133.1

## O=C1CCC(Cl)N1

C-Cl: O=C1CC[CH]N1 + [Cl] (chlorine atom) | 81.1
C-H: O=C1CC[C](Cl)N1 + [H] (hydrogen atom) | 95.1
C-H: O=C1[CH]CC(Cl)N1 + [H] (hydrogen atom) | 96.1
C-H: O=C1C[CH]C(Cl)N1 + [H] (hydrogen atom) | 98.3
N-H: O=C1CCC(Cl)[N]1 + [H] (hydrogen atom) | 112.8